# Calculated bond lengths and angles of CCc1cnc2c(n1)[C@](C)([C@@H](C)[N+](=O)[O-])CCCC2 (gas phase, atoms numbered as in the SMILES, hydrogens last)

bond: length (Å)
- C1-C2: 1.527
- C2-C3: 1.499
- C3:C4: 1.389
- C4:N5: 1.330
- N5:C6: 1.337
- C6:C7: 1.408
- C7:N8: 1.334
- C7-C9: 1.536
- C9-C10: 1.538
- C9-C11: 1.553
- C11-C12: 1.515
- C11-N13: 1.510
- N13=O14: 1.224
- N13-O15: 1.222
- C9-C16: 1.545
- C16-C17: 1.530
- C17-C18: 1.529
- C18-C19: 1.529
- N8:C3: 1.333
- C19-C6: 1.501
- C1-H20: 1.089
- C1-H21: 1.089
- C1-H22: 1.089
- C2-H23: 1.091
- C2-H24: 1.091
- C4-H25: 1.083
- C10-H26: 1.086
- C10-H27: 1.090
- C10-H28: 1.088
- C11-H29: 1.088
- C12-H30: 1.088
- C12-H31: 1.087
- C12-H32: 1.086
- C16-H33: 1.090
- C16-H34: 1.090
- C17-H35: 1.092
- C17-H36: 1.090
- C18-H37: 1.091
- C18-H38: 1.092
- C19-H39: 1.088
- C19-H40: 1.091

angle: value (degrees)
- C1-C2-C3: 111.5
- C2-C3-C4: 122.6
- C2-C3-N8: 117.6
- C4-C3-N8: 119.8
- C3-C4-N5: 122.2
- C4-N5-C6: 118.0
- N5-C6-C7: 120.3
- N5-C6-C19: 115.8
- C7-C6-C19: 123.9
- C6-C7-N8: 120.5
- C6-C7-C9: 125.7
- N8-C7-C9: 113.8
- C7-N8-C3: 119.1
- C7-C9-C10: 107.6